## Calculated isomers (isolated molecules, 298.15 K)

### C6H9NO3 (±0.02 eV)

isomer: ΔH relative to the lowest isomer listed (eV)
- CC(=O)NCC(=O)[C@H]1CO1: 1.338
- COC(=O)C[C@](C)(O)C#N: 0.430
- CC(=O)O[C@H](O)CCC#N: 0.018
- N#CC[C@H](O)CCC(=O)O: 0.000

### C3H7BO3 (±0.007 eV)

- CO/C=C\B(O)O: 0.005
- CO/C=C/B(O)O: 0.000